# Calculated bonds broken and formed (isolated molecules, 298.15 K, bond dissociation enthalpies in kJ/mol, ±2 kJ/mol)

COC(=O)c1cccnc1C=O + hydrogen chloride (Cl) -> O=Cc1ncccc1Cl + methyl formate (COC=O); broken C-C in COC(=O)c1cccnc1C=O 435, Cl-H in hydrogen chloride (Cl) 431; formed C-Cl in O=Cc1ncccc1Cl 393, C-H in methyl formate (COC=O) 416; ΔH 866 - 809 = 57 kJ/mol

CCC(N)CCO + hydrogen chloride (Cl) -> CCC(Cl)CCO + ammonia (N); broken C-N in CCC(N)CCO 371, Cl-H in hydrogen chloride (Cl) 431; formed C-Cl in CCC(Cl)CCO 362, N-H in ammonia (N) 449; ΔH 802 - 811 = -9 kJ/mol

C#Cc1cccnc1[N+](=O)[O-] + hydrogen fluoride (F) -> fluoroacetylene (C#CF) + 2-nitropyridine (O=[N+]([O-])c1ccccn1); broken C-C in C#Cc1cccnc1[N+](=O)[O-] 576, F-H in hydrogen fluoride (F) 570; formed C-F in fluoroacetylene (C#CF) 542, C-H in 2-nitropyridine (O=[N+]([O-])c1ccccn1) 482; ΔH 1146 - 1024 = 122 kJ/mol

CCCC(=O)OCC(C)(C)C + methane (C) -> neopentane (CC(C)(C)C) + CCCC(=O)OC; broken C-C in CCCC(=O)OCC(C)(C)C 366, C-H in methane (C) 438; formed C-C in neopentane (CC(C)(C)C) 366, C-H in CCCC(=O)OC 415; ΔH 804 - 781 = 23 kJ/mol

CCOC(=S)CC(N)=O + methane (C) -> acetamide (CC(N)=O) + CCOC(C)=S; broken C-C in CCOC(=S)CC(N)=O 320, C-H in methane (C) 438; formed C-C in acetamide (CC(N)=O) 367, C-H in CCOC(C)=S 383; ΔH 758 - 750 = 8 kJ/mol